## Conformers of NC(=O)C[C@H](N)C(=O)O, calculated (isolated molecules, atoms numbered as in the SMILES, hydrogens last, ±0.1 kcal/mol)

conformer	shape	ΔE (kcal/mol)
1	H10-N1-C2-O3 9°; N1-C2-C4-C5 101°; C2-C4-C5-N6 58°; C4-C5-N6-H15 93°; C4-C5-C7-O8 -38°; hydrogen bond N6-H···O3 2.18 Å; hydrogen bond O9-H···N6 1.88 Å	0.00
2	H10-N1-C2-O3 0°; N1-C2-C4-C5 -121°; C2-C4-C5-N6 -68°; C4-C5-N6-H15 36°; C4-C5-C7-O8 -72°; hydrogen bond N6-H···O3 2.08 Å; hydrogen bond O9-H···N6 1.90 Å	2.13
3	H10-N1-C2-O3 -2°; N1-C2-C4-C5 158°; C2-C4-C5-N6 -153°; C4-C5-N6-H15 -85°; C4-C5-C7-O8 113°; hydrogen bond O9-H···O3 1.71 Å	2.38
4	H10-N1-C2-O3 7°; N1-C2-C4-C5 177°; C2-C4-C5-N6 68°; C4-C5-N6-H15 -69°; C4-C5-C7-O8 -32°; hydrogen bond N6-H···O3 2.24 Å	3.06